Electron affinities of radicals, computed (isolated molecules, 298.15 K, ±0.6 kcal/mol)

radical	anion	electron affinity (kcal/mol)
CCc1cccc(S(=O)(=O)[N]CC(C)C)c1	CCc1cccc(S(=O)(=O)[N-]CC(C)C)c1	73.1
CCc1cccc(S(=O)(=O)[N]CC(F)(F)F)c1	CCc1cccc(S(=O)(=O)[N-]CC(F)(F)F)c1	84.8